**Heats of reaction (calculated, gas phase, 298.15 K, machine-learned potential, ±0.03 eV)**

reaction: type | ΔH (eV) | ΔG (eV)
- CN(C)COC(=O)NCC(F)(F)F + methane, C = CC(F)(F)F + CNC(=O)OCN(C)C: exchange of groups with methane | 0.048 | -0.072
- CN(C)COC(=O)NCC(F)(F)F + water, O = CN(C)COC(=O)O + NCC(F)(F)F: hydrolysis of the C(=O)-N bond | 0.271 | 0.193